Computed bond lengths and angles (gas phase, atoms numbered as in the SMILES, hydrogens last)

O=C[C@@]1(CC[C@H]2CNCc3nncnc32)CCN[C@H](O)N1

bond	length (Å)
O1=C2	1.206
C2-C3	1.525
C3-C4	1.538
C4-C5	1.526
C5-C6	1.532
C6-C7	1.532
C7-N8	1.456
N8-C9	1.454
C9-C10	1.508
C10:N11	1.327
N11:N12	1.333
N12:C13	1.328
C13:N14	1.337
N14:C15	1.325
C3-C16	1.529
C16-C17	1.517
C17-N18	1.458
N18-C19	1.447
C19-O20	1.391
C19-N21	1.455
N21-C3	1.455
C15-C6	1.508
C15:C10	1.405
C2-H22	1.109
C4-H23	1.091
C4-H24	1.093
C5-H25	1.089
C5-H26	1.093
C6-H27	1.096
C7-H28	1.090
C7-H29	1.092
N8-H30	1.012
C9-H31	1.093
C9-H32	1.088
C13-H33	1.081
C16-H34	1.090
C16-H35	1.092
C17-H36	1.101
C17-H37	1.088
N18-H38	1.012
C19-H39	1.098
O20-H40	0.964
N21-H41	1.014

angle	value (degrees)
O1-C2-C3	124.6
C2-C3-C4	106.5
C2-C3-C16	108.7
C2-C3-N21	113.1
C4-C3-C16	109.2
C4-C3-N21	109.9
C16-C3-N21	109.4
C3-C4-C5	114.1
C4-C5-C6	114.0
C5-C6-C7	113.9
C5-C6-C15	112.3
C7-C6-C15	110.3
C6-C7-N8	113.5
C7-N8-C9	110.9

C=C[C@@](O)(S)c1nc(Br)cc(N)c1C(=O)CCl

bond	length (Å)
C1=C2	1.330
C2-C3	1.505
C3-O4	1.410
C3-S5	1.838
C3-C6	1.520
C6:N7	1.337
N7:C8	1.316
C8-Br9	1.892
C8:C10	1.384
C10:C11	1.393
C11-N12	1.382
C11:C13	1.406
C13-C14	1.504
C14=O15	1.208
C14-C16	1.513
C16-Cl17	1.763
C13:C6	1.392
C1-H18	1.080
C1-H19	1.080
C2-H20	1.080
O4-H21	0.962
S5-H22	1.343
C10-H23	1.080
N12-H24	1.006
N12-H25	1.007
C16-H26	1.090
C16-H27	1.085

angle	value (degrees)
C1-C2-C3	122.9
C2-C3-O4	112.7
C2-C3-S5	105.8
C2-C3-C6	112.2
O4-C3-S5	110.4
O4-C3-C6	107.1
S5-C3-C6	108.6
C3-C6-N7	115.7
C3-C6-C13	121.0
N7-C6-C13	123.2
C6-N7-C8	117.1
N7-C8-Br9	116.3
N7-C8-C10	125.5
Br9-C8-C10	118.2

C=C(C)SC

bond	length (Å)
C1=C2	1.336
C2-C3	1.498
C2-S4	1.765
S4-C5	1.803
C1-H6	1.081
C1-H7	1.080
C3-H8	1.090
C3-H9	1.088
C3-H10	1.090
C5-H11	1.086
C5-H12	1.087
C5-H13	1.087

angle	value (degrees)
C1-C2-C3	123.1
C1-C2-S4	118.5
C3-C2-S4	118.3
C2-S4-C5	101.9

O=C(O)[C@@H]1C[C@@H](NO)CO1

bond	length (Å)
O1=C2	1.199
C2-O3	1.337
C2-C4	1.520
C4-C5	1.529
C5-C6	1.523
C6-N7	1.459
N7-O8	1.436
C6-C9	1.516
C9-O10	1.434
O10-C4	1.428
O3-H11	0.971
C4-H12	1.090
C5-H13	1.089
C5-H14	1.087
C6-H15	1.093
N7-H16	1.015
O8-H17	0.959
C9-H18	1.086
C9-H19	1.092

angle	value (degrees)
O1-C2-O3	123.1
O1-C2-C4	122.2
O3-C2-C4	114.7
C2-C4-C5	112.0
C2-C4-O10	110.3
C5-C4-O10	106.4
C4-C5-C6	102.2
C5-C6-N7	108.0
C5-C6-C9	101.7
N7-C6-C9	110.3
C6-N7-O8	107.3
C6-C9-O10	106.1
C9-O10-C4	109.9

O=[N+]([O-])C/C(O)=C/B(O)O

bond	length (Å)
O1=N2	1.219
N2-O3	1.218
N2-C4	1.504
C4-C5	1.492
C5-O6	1.343
C5=C7	1.347
C7-B8	1.542
B8-O9	1.363
B8-O10	1.375
C4-H11	1.085
C4-H12	1.085
O6-H13	0.970
C7-H14	1.082
O9-H15	0.957
O10-H16	0.959

angle	value (degrees)
O1-N2-O3	125.8
O1-N2-C4	117.0
O3-N2-C4	117.1
N2-C4-C5	110.7
C4-C5-O6	110.3
C4-C5-C7	123.8
O6-C5-C7	125.9
C5-C7-B8	123.0
C7-B8-O9	125.3
C7-B8-O10	117.7
O9-B8-O10	117.0

O=[N+]([O-])C/C(O)=C\B(O)O

bond	length (Å)
O1=N2	1.232
N2-O3	1.212
N2-C4	1.500
C4-C5	1.504
C5-O6	1.350
C5=C7	1.343
C7-B8	1.548
B8-O9	1.367
B8-O10	1.368
C4-H11	1.089
C4-H12	1.080
O6-H13	0.969
C7-H14	1.086
O9-H15	0.960
O10-H16	0.957

angle	value (degrees)
O1-N2-O3	124.9
O1-N2-C4	116.7
O3-N2-C4	118.5
N2-C4-C5	111.2
C4-C5-O6	116.0
C4-C5-C7	123.6
O6-C5-C7	120.3
C5-C7-B8	128.4
C7-B8-O9	122.1
C7-B8-O10	121.3
O9-B8-O10	116.5